Calculated positions (Å) and forces (eV/Å, ±0.009), a distorted molecule. Atoms in the order of the SMILES, hydrogens last

COC(=O)c1cc(P(C)C)[nH]n1

Energy above the relaxed shape: 0.152 eV

C1: at (3.371, -0.724, 3.334); force (-1.088, -3.424, -0.258)
O2: at (2.730, -0.920, 2.070); force (-0.022, -0.044, -0.069)
C3: at (1.633, -0.182, 1.895); force (0.012, 0.022, 0.028)
O4: at (1.194, 0.588, 2.715); force (0.008, -0.008, -0.002)
C5: at (0.993, -0.402, 0.585); force (-0.012, -0.011, -0.018)
C6: at (-0.194, 0.212, 0.147); force (-0.020, 0.020, 0.000)
C7: at (-0.411, -0.291, -1.121); force (0.008, -0.009, -0.015)
P8: at (-1.683, -0.050, -2.394); force (0.000, 0.008, 0.014)
C9: at (-3.186, -0.279, -1.366); force (-0.004, -0.035, 0.002)
C10: at (-1.668, 1.782, -2.501); force (-0.005, 0.005, -0.001)
N11: at (0.629, -1.142, -1.344); force (0.016, 0.012, 0.041)
N12: at (1.493, -1.231, -0.335); force (-0.009, -0.020, -0.024)
H13: at (2.687, -0.958, 4.146); force (-0.009, -0.082, -0.003)
H14: at (3.676, 0.223, 3.428); force (1.144, 3.601, 0.319)
H15: at (4.217, -1.401, 3.337); force (-0.028, -0.056, 0.003)
H16: at (-0.791, 0.919, 0.696); force (0.004, -0.005, -0.004)
H17: at (-4.061, -0.021, -1.963); force (0.003, -0.001, 0.000)
H18: at (-3.270, -1.325, -1.072); force (0.001, 0.025, -0.007)
H19: at (-3.169, 0.342, -0.472); force (0.002, 0.005, -0.002)
H20: at (-0.741, 2.114, -2.963); force (-0.001, -0.004, 0.005)
H21: at (-1.766, 2.248, -1.521); force (0.001, -0.003, -0.007)
H22: at (-2.497, 2.100, -3.133); force (0.002, 0.002, 0.002)
H23: at (0.786, -1.686, -2.175); force (-0.001, 0.001, -0.006)